Calculated bond dissociation enthalpy by substituent (isolated molecules, 298.15 K, machine-learned potential, ±0.5 kcal/mol):

substituent: molecule, product, bond dissociation enthalpy (kcal/mol)
H: CN(C)CCN, CN(C)CC[NH] + [H], 100.1
ethyl: CCC(N)CN(C)C, CCC([NH])CN(C)C + [H], 100.5
carbamoyl: CN(C)CC(N)C(N)=O, CN(C)CC([NH])C(N)=O + [H], 100.6
fluoromethyl: CN(C)CC(N)CF, CN(C)CC([NH])CF + [H], 100.7
methoxymethyl: COCC(N)CN(C)C, COCC([NH])CN(C)C + [H], 101.1
cyanomethyl: CN(C)CC(N)CC#N, CN(C)CC([NH])CC#N + [H], 101.4
cyano: CN(C)CC(N)C#N, CN(C)CC([NH])C#N + [H], 102.3

acetamido: C=C(C)C(CN)CNC(C)=O, C=C(C)[C](CN)CNC(C)=O + [H], 86.0
methylsulfonyl: C=C(C)C(CN)CS(C)(=O)=O, C=C(C)[C](CN)CS(C)(=O)=O + [H], 86.3
H: C=C(C)C(C)CN, C=C(C)[C](C)CN + [H], 86.5
4-methylphenyl: C=C(C)C(CN)Cc1ccc(C)cc1, C=C(C)[C](CN)Cc1ccc(C)cc1 + [H], 86.7
phenoxy: C=C(C)C(CN)COc1ccccc1, C=C(C)[C](CN)COc1ccccc1 + [H], 87.0
vinyl: C=CCC(CN)C(=C)C, C=CC[C](CN)C(=C)C + [H], 87.3
methoxycarbonyl: C=C(C)C(CN)CC(=O)OC, C=C(C)[C](CN)CC(=O)OC + [H], 87.4
propargyl: C#CCCC(CN)C(=C)C, C#CCC[C](CN)C(=C)C + [H], 87.5

hydroxy: Cc1cccc(CO)c1, Cc1[c]ccc(CO)c1 + [H], 112.6
benzyl: Cc1cccc(CCc2ccccc2)c1, Cc1[c]ccc(CCc2ccccc2)c1 + [H], 112.7
methoxy: COCc1cccc(C)c1, COCc1cc[c]c(C)c1 + [H], 112.7
vinyl: C=CCc1cccc(C)c1, C=CCc1cc[c]c(C)c1 + [H], 112.7
phenyl: Cc1cccc(Cc2ccccc2)c1, Cc1[c]ccc(Cc2ccccc2)c1 + [H], 112.8
allyl: C=CCCc1cccc(C)c1, C=CCCc1cc[c]c(C)c1 + [H], 112.8
H: Cc1cccc(C)c1, Cc1[c]ccc(C)c1 + [H], 112.8
propargyl: C#CCCc1cccc(C)c1, C#CCCc1cc[c]c(C)c1 + [H], 112.8
chloro: Cc1cccc(CCl)c1, Cc1[c]ccc(CCl)c1 + [H], 112.8
phenoxy: Cc1cccc(COc2ccccc2)c1, Cc1[c]ccc(COc2ccccc2)c1 + [H], 112.8
fluoromethyl: Cc1cccc(CCF)c1, Cc1[c]ccc(CCF)c1 + [H], 112.8
silyl: Cc1cccc(C[SiH3])c1, Cc1[c]ccc(C[SiH3])c1 + [H], 112.9